Computed conformers (isolated molecules, atoms numbered as in the SMILES, hydrogens last, ±0.4 kJ/mol):

**NNc1c(F)cnc2cc(C#Cn3ccnn3)c(C=O)cc12**

conformer	shape	energy above the lowest (kJ/mol)
1	H23-N1-N2-C3 -89°; N1-N2-C3-C4 138°; C10-C18-C19-O20 -1°	0.00
2	H23-N1-N2-C3 36°; N1-N2-C3-C4 33°; C10-C18-C19-O20 -180°	0.88
3	H23-N1-N2-C3 -94°; N1-N2-C3-C4 139°; C10-C18-C19-O20 179°	1.67
4	H23-N1-N2-C3 81°; N1-N2-C3-C4 -32°; C10-C18-C19-O20 179°	2.36

**NNc1c(F)cnc2ncc(O)nc12**

conformer	shape	energy above the lowest (kJ/mol)
1	H15-N1-N2-C3 36°; N1-N2-C3-C4 35°; C10-C11-O12-H20 180°	0.00
2	H15-N1-N2-C3 -40°; N1-N2-C3-C4 140°; C10-C11-O12-H20 179°	7.73
3	H15-N1-N2-C3 -99°; N1-N2-C3-C4 -38°; C10-C11-O12-H20 -179°	10.42

**NNc1c(N)cncc1NCC(=O)c1c(F)ccnc1CCO**

conformer	shape	energy above the lowest (kJ/mol)
1	H24-N1-N2-C3 -81°; N1-N2-C3-C4 142°; C3-C4-N5-H27 73°; C8-C9-N10-C11 -21°; C9-N10-C11-C12 -56°; hydrogen bond O23-H···N19 2.03 Å	0.00
2	H24-N1-N2-C3 -85°; N1-N2-C3-C4 -51°; C3-C4-N5-H27 40°; C8-C9-N10-C11 -43°; C9-N10-C11-C12 -56°; hydrogen bond O23-H···N19 2.29 Å	6.44
3	H24-N1-N2-C3 -97°; N1-N2-C3-C4 -68°; C3-C4-N5-H27 160°; C8-C9-N10-C11 130°; C9-N10-C11-C12 -47°	20.59
4	H24-N1-N2-C3 81°; N1-N2-C3-C4 -71°; C3-C4-N5-H27 -156°; C8-C9-N10-C11 -43°; C9-N10-C11-C12 -61°	23.13
5	H24-N1-N2-C3 -161°; N1-N2-C3-C4 33°; C3-C4-N5-H27 10°; C8-C9-N10-C11 100°; C9-N10-C11-C12 -178°; hydrogen bond N10-H···O23 2.19 Å	24.22

**NNc1c(NO)cccc1OC(F)(F)F**

conformer	shape	energy above the lowest (kJ/mol)
1	H16-N1-N2-C3 162°; N1-N2-C3-C4 -60°; C3-C4-N5-O6 162°; C4-N5-O6-H20 122°; C9-C10-O11-C12 86°	0.00
2	H16-N1-N2-C3 -81°; N1-N2-C3-C4 -56°; C3-C4-N5-O6 163°; C4-N5-O6-H20 122°; C9-C10-O11-C12 -80°	3.18
3	H16-N1-N2-C3 -79°; N1-N2-C3-C4 77°; C3-C4-N5-O6 156°; C4-N5-O6-H20 124°; C9-C10-O11-C12 12°	7.25
4	H16-N1-N2-C3 162°; N1-N2-C3-C4 -60°; C3-C4-N5-O6 162°; C4-N5-O6-H20 -59°; C9-C10-O11-C12 85°	10.36

**NNc1c(O)ncc(CO)c1F**

conformer	shape	energy above the lowest (kJ/mol)
1	H13-N1-N2-C3 -84°; N1-N2-C3-C4 -136°; C3-C4-O5-H16 179°; C7-C8-C9-O10 -14°; C8-C9-O10-H20 -69°	0.00
2	H13-N1-N2-C3 -33°; N1-N2-C3-C4 134°; C3-C4-O5-H16 -180°; C7-C8-C9-O10 -4°; C8-C9-O10-H20 178°	0.84
3	H13-N1-N2-C3 -34°; N1-N2-C3-C4 -55°; C3-C4-O5-H16 -178°; C7-C8-C9-O10 5°; C8-C9-O10-H20 -177°	1.62
4	H13-N1-N2-C3 82°; N1-N2-C3-C4 44°; C3-C4-O5-H16 -15°; C7-C8-C9-O10 -19°; C8-C9-O10-H20 -64°	3.51
5	H13-N1-N2-C3 81°; N1-N2-C3-C4 45°; C3-C4-O5-H16 -15°; C7-C8-C9-O10 -2°; C8-C9-O10-H20 -180°	5.48

**NNc1c(OC(F)(F)F)cc(O)c(C(F)(F)F)c1CC(N)=O**

conformer	shape	energy above the lowest (kJ/mol)
1	H23-N1-N2-C3 -82°; N1-N2-C3-C4 81°; C3-C4-O5-C6 180°; C4-O5-C6-F7 -61°; C10-C11-O12-H27 -177°	0.00
2	H23-N1-N2-C3 99°; N1-N2-C3-C4 111°; C3-C4-O5-C6 -102°; C4-O5-C6-F7 55°; C10-C11-O12-H27 -176°	1.44
3	H23-N1-N2-C3 -82°; N1-N2-C3-C4 113°; C3-C4-O5-C6 -102°; C4-O5-C6-F7 -63°; C10-C11-O12-H27 178°	1.92
4	H23-N1-N2-C3 -162°; N1-N2-C3-C4 -108°; C3-C4-O5-C6 180°; C4-O5-C6-F7 -61°; C10-C11-O12-H27 -178°	5.67
5	H23-N1-N2-C3 -168°; N1-N2-C3-C4 -125°; C3-C4-O5-C6 -178°; C4-O5-C6-F7 179°; C10-C11-O12-H27 177°	9.91